# Calculated vibrations (gas phase, harmonic)

## CC(C)(CC=O)N1NC[C@@H]2[C@H](COc3cnsc3)CCC[C@H]21, C16H25N3O2S

Harmonic vibrations (cm^-1): 27, 44, 50, 69, 88, 102, 115, 118, 138, 178, 199, 206, 229, 249, 252, 276, 289, 292, 307, 330, 349, 362, 373, 385, 418, 436, 474, 503, 504, 515, 540, 549, 569, 617, 634, 645, 681, 736, 750, 794, 798, 804, 825, 849, 860, 878, 886, 886, 901, 911, 933, 950, 970, 976, 1000, 1004, 1015, 1032, 1034, 1045, 1067, 1078, 1081, 1088, 1107, 1118, 1136, 1147, 1182, 1194, 1201, 1215, 1215, 1235, 1250, 1253, 1269, 1275, 1283, 1298, 1311, 1322, 1326, 1334, 1349, 1364, 1377, 1385, 1391, 1398, 1400, 1409, 1418, 1422, 1425, 1428, 1461, 1465, 1471, 1486, 1491, 1494, 1501, 1504, 1509, 1512, 1517, 1528, 1586, 1753, 2928, 2986, 3000, 3020, 3023, 3028, 3029, 3039, 3040, 3041, 3043, 3056, 3075, 3083, 3094, 3101, 3116, 3116, 3120, 3121, 3126, 3139, 3208, 3231, 3492
Zero-point energy: 1060.1 kJ/mol
Entropy at 298.15 K (vibrations below 60 cm^-1 counted as 60): 617.4 J/(mol K)
Rotational constants (GHz): 0.466, 0.151, 0.131

## CC(C)(CC=O)Oc1ccoc1, C9H12O3

Harmonic vibrations (cm^-1): 43, 67, 86, 111, 123, 205, 227, 267, 299, 323, 333, 374, 413, 473, 495, 531, 616, 633, 733, 740, 769, 823, 837, 862, 877, 915, 946, 958, 1000, 1011, 1036, 1048, 1073, 1093, 1181, 1215, 1217, 1252, 1264, 1300, 1307, 1341, 1407, 1412, 1423, 1431, 1465, 1486, 1496, 1502, 1519, 1545, 1631, 1775, 2953, 3040, 3042, 3051, 3114, 3123, 3130, 3133, 3138, 3265, 3286, 3292
Zero-point energy: 514.9 kJ/mol
Entropy at 298.15 K (vibrations below 60 cm^-1 counted as 60): 450.9 J/(mol K)
Rotational constants (GHz): 1.395, 0.760, 0.560

## CC(C)(CC=O)c1cc(Cl)ccc1S(=O)(=O)Nc1ccccc1, C17H18ClNO3S

Harmonic vibrations (cm^-1): 24, 34, 43, 64, 78, 91, 117, 141, 145, 163, 176, 196, 202, 231, 244, 263, 274, 295, 318, 337, 354, 377, 386, 397, 412, 418, 438, 468, 494, 500, 508, 544, 563, 570, 610, 614, 628, 636, 681, 706, 728, 749, 775, 794, 844, 854, 856, 862, 893, 901, 924, 944, 957, 975, 988, 991, 1006, 1014, 1020, 1040, 1050, 1060, 1069, 1104, 1122, 1151, 1171, 1173, 1189, 1199, 1209, 1216, 1227, 1252, 1272, 1306, 1308, 1309, 1324, 1354, 1395, 1404, 1412, 1428, 1431, 1455, 1488, 1495, 1502, 1506, 1521, 1523, 1533, 1534, 1596, 1626, 1642, 1650, 1757, 2960, 3036, 3039, 3043, 3104, 3116, 3122, 3176, 3184, 3186, 3192, 3201, 3210, 3215, 3226, 3228, 3253, 3429
Zero-point energy: 847.8 kJ/mol
Entropy at 298.15 K (vibrations below 60 cm^-1 counted as 60): 626.4 J/(mol K)
Rotational constants (GHz): 0.282, 0.208, 0.158

## CC(C)(CC=O)c1ccco1, C9H12O2

Harmonic vibrations (cm^-1): 36, 54, 74, 142, 190, 231, 247, 283, 318, 331, 337, 448, 470, 511, 603, 609, 709, 749, 793, 823, 879, 898, 902, 941, 946, 964, 996, 1030, 1051, 1078, 1105, 1141, 1190, 1194, 1214, 1239, 1268, 1323, 1335, 1401, 1418, 1423, 1428, 1469, 1492, 1497, 1508, 1516, 1553, 1634, 1775, 2933, 3034, 3038, 3042, 3110, 3114, 3118, 3120, 3125, 3261, 3272, 3293
Zero-point energy: 503.8 kJ/mol
Entropy at 298.15 K (vibrations below 60 cm^-1 counted as 60): 433.6 J/(mol K)
Rotational constants (GHz): 1.601, 0.858, 0.738

## CC(C)(CC[C@@H](O)/C=N\O)c1cnncn1, C10H16N4O2

Harmonic vibrations (cm^-1): 29, 45, 55, 86, 108, 117, 155, 197, 226, 233, 251, 269, 292, 315, 325, 351, 368, 394, 398, 417, 482, 517, 536, 550, 590, 666, 683, 694, 778, 812, 819, 880, 893, 904, 926, 930, 958, 967, 987, 990, 1011, 1030, 1070, 1074, 1091, 1152, 1158, 1169, 1176, 1224, 1236, 1276, 1287, 1300, 1323, 1334, 1348, 1351, 1358, 1392, 1402, 1409, 1427, 1462, 1472, 1491, 1493, 1498, 1504, 1513, 1519, 1564, 1599, 1709, 3032, 3040, 3042, 3045, 3054, 3085, 3112, 3115, 3116, 3118, 3124, 3189, 3202, 3204, 3676, 3848
Zero-point energy: 697.5 kJ/mol
Entropy at 298.15 K (vibrations below 60 cm^-1 counted as 60): 527.7 J/(mol K)
Rotational constants (GHz): 0.978, 0.304, 0.258

## CC(C)(CC[C@@]12NCO[C@@H]1C[C@@H]1CCCCC[C@H]1N2)c1nnn[nH]1, C17H30N6O

Harmonic vibrations (cm^-1): 17, 26, 45, 62, 92, 95, 110, 131, 152, 170, 182, 193, 232, 239, 246, 266, 281, 284, 302, 317, 325, 339, 347, 351, 384, 412, 430, 447, 479, 498, 517, 544, 558, 570, 591, 650, 704, 716, 717, 760, 772, 789, 810, 817, 826, 840, 852, 860, 873, 889, 919, 944, 964, 966, 982, 986, 990, 997, 1016, 1018, 1028, 1036, 1054, 1058, 1060, 1066, 1085, 1094, 1100, 1103, 1110, 1117, 1124, 1132, 1152, 1155, 1180, 1201, 1211, 1214, 1229, 1231, 1250, 1256, 1275, 1275, 1278, 1294, 1301, 1308, 1322, 1328, 1341, 1347, 1360, 1366, 1371, 1382, 1388, 1390, 1399, 1401, 1402, 1404, 1411, 1415, 1419, 1426, 1428, 1451, 1469, 1474, 1485, 1487, 1491, 1492, 1493, 1495, 1499, 1504, 1508, 1513, 1518, 1523, 1533, 1606, 2987, 3012, 3014, 3017, 3025, 3029, 3032, 3034, 3038, 3039, 3042, 3043, 3048, 3056, 3059, 3061, 3076, 3078, 3083, 3088, 3095, 3095, 3108, 3115, 3131, 3135, 3138, 3199, 3476, 3517
Zero-point energy: 1265.5 kJ/mol
Entropy at 298.15 K (vibrations below 60 cm^-1 counted as 60): 630.5 J/(mol K)
Rotational constants (GHz): 0.386, 0.167, 0.136